Conformers of C=C/C=C(/C(=O)Cc1ccccc1)C(C)(C)C, computed (isolated molecules, atoms numbered as in the SMILES, hydrogens last, machine-learned potential, ±0.1 kcal/mol)

conformer: shape | energy above the lowest (kcal/mol)
- 1: C1-C2-C3-C4 -180°; C3-C4-C5-O6 -122°; C4-C5-C7-C8 72°; C5-C7-C8-C9 -93°; C3-C4-C14-C15 -55° | 0.00
- 2: C1-C2-C3-C4 -179°; C3-C4-C5-O6 -131°; C4-C5-C7-C8 74°; C5-C7-C8-C9 81°; C3-C4-C14-C15 94° | 0.63
- 3: C1-C2-C3-C4 178°; C3-C4-C5-O6 -99°; C4-C5-C7-C8 -77°; C5-C7-C8-C9 106°; C3-C4-C14-C15 -179° | 2.12